# Bond dissociation enthalpy by substituent, calculated (isolated molecules, 298.15 K, ±2 kJ/mol)

substituent	molecule	product	bond dissociation enthalpy (kJ/mol)
cyclopropyl	FCCCCC1CC1	[CH2]F + [CH2]CCC1CC1	383.4
amino	NCCCCF	[CH2]CCN + [CH2]F	384.0
hydroxymethyl	OCCCCCF	[CH2]CCCO + [CH2]F	384.3
trifluoromethyl	FCCCCC(F)(F)F	[CH2]F + [CH2]CCC(F)(F)F	384.4
benzyl	FCCCCCc1ccccc1	[CH2]F + [CH2]CCCc1ccccc1	384.4
methyl	CCCCCF	[CH2]CCC + [CH2]F	384.4
H	CCCCF	[CH2]CC + [CH2]F	384.6
ethyl	CCCCCCF	[CH2]CCCC + [CH2]F	384.6
aminomethyl	NCCCCCF	[CH2]CCCN + [CH2]F	384.6
mercapto	FCCCCS	[CH2]F + [CH2]CCS	384.7
isopropyl	CC(C)CCCCF	[CH2]CCC(C)C + [CH2]F	384.8
vinyl	C=CCCCCF	[CH2]CCC=C + [CH2]F	384.9
tert-butyl	CC(C)(C)CCCCF	[CH2]CCC(C)(C)C + [CH2]F	385.2
methylthio	CSCCCCF	[CH2]CCSC + [CH2]F	385.5
phenyl	FCCCCc1ccccc1	[CH2]F + [CH2]CCc1ccccc1	385.9
formyl	O=CCCCCF	[CH2]CCC=O + [CH2]F	386.1
dimethylamino	CN(C)CCCCF	[CH2]CCN(C)C + [CH2]F	386.2
ethynyl	C#CCCCCF	C#CCC[CH2] + [CH2]F	386.2
hydroxy	OCCCCF	[CH2]CCO + [CH2]F	386.5
cyano	N#CCCCCF	[CH2]CCC#N + [CH2]F	386.6
acetyl	CC(=O)CCCCF	[CH2]CCC(C)=O + [CH2]F	386.6
acetoxy	CC(=O)OCCCCF	[CH2]CCOC(C)=O + [CH2]F	386.7
carboxy	O=C(O)CCCCF	[CH2]CCC(=O)O + [CH2]F	386.7
bromo	FCCCCBr	[CH2]F + [CH2]CCBr	386.7
fluoro	FCCCCF	[CH2]F + [CH2]CCF	386.7
nitro	O=[N+]([O-])CCCCF	[CH2]CC[N+](=O)[O-] + [CH2]F	386.8
chloro	FCCCCCl	[CH2]F + [CH2]CCCl	387.1
methoxy	COCCCCF	[CH2]CCOC + [CH2]F	387.4
methylsulfonyl	CS(=O)(=O)CCCCF	[CH2]CCS(C)(=O)=O + [CH2]F	387.4
methoxycarbonyl	COC(=O)CCCCF	[CH2]CCC(=O)OC + [CH2]F	387.9
dimethoxyphosphoryl	COP(=O)(CCCCF)OC	[CH2]CCP(=O)(OC)OC + [CH2]F	388.1
carbamoyl	NC(=O)CCCCF	[CH2]CCC(N)=O + [CH2]F	388.1
phosphono	O=P(O)(O)CCCCF	[CH2]CCP(=O)(O)O + [CH2]F	388.4
acetamido	CC(=O)NCCCCF	[CH2]CCNC(C)=O + [CH2]F	388.7

substituent	molecule	product	bond dissociation enthalpy (kJ/mol)
vinyl	C=CCNS(=O)(=O)CCC	[CH2]C=C + CCCS([NH])(=O)=O	306.4
ethynyl	C#CCNS(=O)(=O)CCC	C#C[CH2] + CCCS([NH])(=O)=O	315.5
phenyl	CCCS(=O)(=O)NCc1ccccc1	CCCS([NH])(=O)=O + [CH2]c1ccccc1	323.8
cyano	CCCS(=O)(=O)NCC#N	CCCS([NH])(=O)=O + [CH2]C#N	326.2
methylthio	CCCS(=O)(=O)NCSC	CCCS([NH])(=O)=O + [CH2]SC	336.6
formyl	CCCS(=O)(=O)NCC=O	CCCS([NH])(=O)=O + [CH2]C=O	338.1
mercapto	CCCS(=O)(=O)NCS	CCCS([NH])(=O)=O + [CH2]S	344.2
dimethylamino	CCCS(=O)(=O)NCN(C)C	CCCS([NH])(=O)=O + [CH2]N(C)C	344.5
acetyl	CCCS(=O)(=O)NCC(C)=O	CCCS([NH])(=O)=O + [CH2]C(C)=O	348.1
carboxy	CCCS(=O)(=O)NCC(=O)O	CCCS([NH])(=O)=O + [CH2]C(=O)O	350.9
methoxycarbonyl	CCCS(=O)(=O)NCC(=O)OC	CCCS([NH])(=O)=O + [CH2]C(=O)OC	352.9
amino	CCCS(=O)(=O)NCN	CCCS([NH])(=O)=O + [CH2]N	357.1
carbamoyl	CCCS(=O)(=O)NCC(N)=O	CCCS([NH])(=O)=O + [CH2]C(N)=O	358.2
cyclopropyl	CCCS(=O)(=O)NCC1CC1	CCCS([NH])(=O)=O + [CH2]C1CC1	360.7
H	CCCS(=O)(=O)NC	CCCS([NH])(=O)=O + [CH3]	363.3
acetamido	CCCS(=O)(=O)NCNC(C)=O	CCCS([NH])(=O)=O + [CH2]NC(C)=O	363.6
methyl	CCCS(=O)(=O)NCC	CCCS([NH])(=O)=O + [CH2]C	368.1
chloro	CCCS(=O)(=O)NCCl	CCCS([NH])(=O)=O + [CH2]Cl	370.0
ethyl	CCCNS(=O)(=O)CCC	[CH2]CC + CCCS([NH])(=O)=O	370.5
methoxy	CCCS(=O)(=O)NCOC	CCCS([NH])(=O)=O + [CH2]OC	371.0
trifluoromethyl	CCCS(=O)(=O)NCC(F)(F)F	CCCS([NH])(=O)=O + [CH2]C(F)(F)F	371.3
isopropyl	CCCS(=O)(=O)NCC(C)C	CCCS([NH])(=O)=O + [CH2]C(C)C	372.5
bromo	CCCS(=O)(=O)NCBr	CCCS([NH])(=O)=O + [CH2]Br	374.4
nitro	CCCS(=O)(=O)NC[N+](=O)[O-]	CCCS([NH])(=O)=O + [CH2][N+](=O)[O-]	374.6
tert-butyl	CCCS(=O)(=O)NCC(C)(C)C	CCCS([NH])(=O)=O + [CH2]C(C)(C)C	374.7
hydroxymethyl	CCCS(=O)(=O)NCCO	CCCS([NH])(=O)=O + [CH2]CO	376.8
aminomethyl	CCCS(=O)(=O)NCCN	CCCS([NH])(=O)=O + [CH2]CN	379.7
benzyl	CCCS(=O)(=O)NCCc1ccccc1	CCCS([NH])(=O)=O + [CH2]Cc1ccccc1	381.0
methylsulfonyl	CCCS(=O)(=O)NCS(C)(=O)=O	CCCS([NH])(=O)=O + [CH2]S(C)(=O)=O	381.7
hydroxy	CCCS(=O)(=O)NCO	CCCS([NH])(=O)=O + [CH2]O	382.2
acetoxy	CCCS(=O)(=O)NCOC(C)=O	CCCS([NH])(=O)=O + [CH2]OC(C)=O	382.3
fluoro	CCCS(=O)(=O)NCF	CCCS([NH])(=O)=O + [CH2]F	397.8